# Tautomers (calculated, gas phase, 298.15 K, from a machine-learned potential, ±0.04 eV)

{"tautomer_a": "C=c1cc(OC)cc2ccc(=C(O)OCS(C)(=O)=O)c(CO)c12", "tautomer_b": "COc1cc(C)c2c(CO)c(C(=O)OCS(C)(=O)=O)ccc2c1", "delta_h_a_to_b_ev": -2.305, "delta_g_a_to_b_ev": -2.280}
{"tautomer_a": "C=c1cc(OC)cc2c1=C(CO)C(C(=O)OCS(C)(=O)=O)C=C2", "tautomer_b": "COc1cc(C)c2c(CO)c(C(=O)OCS(C)(=O)=O)ccc2c1", "delta_h_a_to_b_ev": -1.677, "delta_g_a_to_b_ev": -1.636}
{"tautomer_a": "C=C(O)Oc1nc([N+](=O)[O-])cs1", "tautomer_b": "CC(=O)Oc1nc([N+](=O)[O-])cs1", "delta_h_a_to_b_ev": -0.906, "delta_g_a_to_b_ev": -0.950}